Enthalpies of isomers, calculated (isolated molecules, 298.15 K)

C3H6BrNO2S (±0.18 kcal/mol)

| isomer | enthalpy above the lowest of these (kcal/mol) |
| --- | --- |
| CS(=O)(=O)[N@@]1C[C@H]1Br | 4.3 |
| CS(=O)(=O)[N@@]1C[C@@H]1Br | 0.0 |

C11H11NO3 (±0.2 kcal/mol)

| isomer | enthalpy above the lowest of these (kcal/mol) |
| --- | --- |
| C=CCOc1cccc(/C=N\O)c1C=O | 2.3 |
| C=CCOc1cccc(/C=N/O)c1C=O | 0.0 |

C17H19F2N3O2 (±1 kcal/mol)

| isomer | enthalpy above the lowest of these (kcal/mol) |
| --- | --- |
| C#CN(C(=O)c1nccc(C(C)=O)n1)[C@@H]1CCCCC[C@H]1C(F)F | 56.3 |
| O[C@@H]1NCC[C@H]1Oc1ncc2ccc3c(c2n1)CCC[C@H]3C(F)F | 0.0 |